## Conformers, calculated (gas phase, atoms numbered as in the SMILES, hydrogens last, machine-learned potential, ±0.1 kcal/mol)

### C#C/C=C/N(C)C[Si](C)(C)C

conformer: shape | ΔE (kcal/mol)
- 1: C3-C4-N5-C6 164°; C4-N5-C7-Si8 -98°; N5-C7-Si8-C9 -59° | 0.00
- 2: C3-C4-N5-C6 4°; C4-N5-C7-Si8 -80°; N5-C7-Si8-C9 57° | 0.11
- 3: C3-C4-N5-C6 -166°; C4-N5-C7-Si8 -86°; N5-C7-Si8-C9 44° | 0.77

### CO[P@](=O)(O)OCS

- 1: C1-O2-P3-O4 -55°; O2-P3-O5-H12 103°; O2-P3-O6-C7 -150°; P3-O6-C7-S8 84°; O6-C7-S8-H15 -75° | 0.00
- 2: C1-O2-P3-O4 49°; O2-P3-O5-H12 159°; O2-P3-O6-C7 -95°; P3-O6-C7-S8 -85°; O6-C7-S8-H15 73° | 0.52
- 3: C1-O2-P3-O4 -53°; O2-P3-O5-H12 101°; O2-P3-O6-C7 -137°; P3-O6-C7-S8 99°; O6-C7-S8-H15 74° | 1.49
- 4: C1-O2-P3-O4 45°; O2-P3-O5-H12 154°; O2-P3-O6-C7 -81°; P3-O6-C7-S8 -168°; O6-C7-S8-H15 -73° | 2.15
- 5: C1-O2-P3-O4 -179°; O2-P3-O5-H12 106°; O2-P3-O6-C7 -176°; P3-O6-C7-S8 -178°; O6-C7-S8-H15 76° | 2.79

### C=CCc1ccc(C)cc1

- 1: C1-C2-C3-C4 0°; C2-C3-C4-C5 -89° | 0.00
- 2: C1-C2-C3-C4 0°; C2-C3-C4-C5 -95° | 0.03
- 3: C1-C2-C3-C4 -121°; C2-C3-C4-C5 -100° | 0.22

### CP(C)[C@H]1C(=O)NC(=O)[C@H]1C=O

- 1: C1-P2-C4-C5 65°; C8-C10-C11-O12 -131° | 0.00
- 2: C1-P2-C4-C5 69°; C8-C10-C11-O12 29° | 0.24
- 3: C1-P2-C4-C5 50°; C8-C10-C11-O12 -169° | 0.32
- 4: C1-P2-C4-C5 169°; C8-C10-C11-O12 15° | 2.35
- 5: C1-P2-C4-C5 -67°; C8-C10-C11-O12 -131° | 4.41

### COC(=O)OC(=O)[C@H]1S[C@H](O)CC[C@H]1C(=O)OC(C)=O

- 1: C1-O2-C3-O4 2°; O2-C3-O5-C6 101°; C3-O5-C6-O7 -7°; O5-C6-C8-S9 -177°; S9-C10-O11-H26 53°; C6 on C8 equatorial; O11 on C10 axial; C15 on C14 axial | 0.00
- 2: C1-O2-C3-O4 5°; O2-C3-O5-C6 72°; C3-O5-C6-O7 6°; O5-C6-C8-S9 89°; S9-C10-O11-H26 69°; C6 on C8 axial; O11 on C10 equatorial; C15 on C14 equatorial | 3.34
- 3: C1-O2-C3-O4 -3°; O2-C3-O5-C6 -84°; C3-O5-C6-O7 -1°; O5-C6-C8-S9 67°; S9-C10-O11-H26 68°; C6 on C8 axial; O11 on C10 equatorial; C15 on C14 equatorial | 3.95
- 4: C1-O2-C3-O4 -5°; O2-C3-O5-C6 172°; C3-O5-C6-O7 -35°; O5-C6-C8-S9 -161°; S9-C10-O11-H26 50°; C6 on C8 equatorial; O11 on C10 axial; C15 on C14 axial | 4.46
- 5: C1-O2-C3-O4 177°; O2-C3-O5-C6 101°; C3-O5-C6-O7 -10°; O5-C6-C8-S9 18°; S9-C10-O11-H26 53°; C6 on C8 equatorial; O11 on C10 axial; C15 on C14 axial | 5.70

### COC(=O)OC(=O)[C@H]1S[C@H](O)CC[C@@H]1C(=O)OC(C)=O

- 1: C1-O2-C3-O4 1°; O2-C3-O5-C6 -145°; C3-O5-C6-O7 23°; O5-C6-C8-S9 73°; S9-C10-O11-H26 50°; C6 on C8 equatorial; O11 on C10 axial; C15 on C14 equatorial | 0.00
- 2: C1-O2-C3-O4 0°; O2-C3-O5-C6 -163°; C3-O5-C6-O7 55°; O5-C6-C8-S9 65°; S9-C10-O11-H26 73°; C6 on C8 axial; O11 on C10 equatorial; C15 on C14 axial | 0.90
- 3: C1-O2-C3-O4 0°; O2-C3-O5-C6 173°; C3-O5-C6-O7 112°; O5-C6-C8-S9 -11°; S9-C10-O11-H26 52°; C6 on C8 equatorial; O11 on C10 axial; C15 on C14 equatorial | 3.68
- 4: C1-O2-C3-O4 172°; O2-C3-O5-C6 150°; C3-O5-C6-O7 166°; O5-C6-C8-S9 113°; S9-C10-O11-H26 43°; C6 on C8 equatorial; O11 on C10 axial; C15 on C14 equatorial | 3.97